# Tautomeric equilibria, computed (gas phase, 298.15 K, ±0.016 to 0.03 eV)

tautomer A: tautomer B, ΔH (A to B) (eV), ΔG (A to B) (eV)
- O=C(O)CNC(=O)NOC(F)(F)F: OC(O)=CN=C(O)NOC(F)(F)F, 1.547, 1.563
- O=C(O)CNC(=O)NOC(F)(F)F: OC(O)=CNC(O)=NOC(F)(F)F, 1.424, 1.453
- O=C(O)CNC(=O)NOC(F)(F)F: O=C(NC=C(O)O)NOC(F)(F)F, 1.097, 1.128
- O=C(O)CNC(=O)NOC(F)(F)F: O=C(O)CN=C(O)NOC(F)(F)F, 0.735, 0.773
- O=C(O)CNC(=O)Nc1ccc(C(F)(F)F)cc1: O=C(NC=C(O)O)Nc1ccc(C(F)(F)F)cc1, 0.923, 0.954
- O=C(O)CNC(=O)Nc1ccc(C(F)(F)F)cc1: O=C(O)CNC(O)=Nc1ccc(C(F)(F)F)cc1, 0.556, 0.581
- O=C(O)CNC(=O)Nc1ccc(C(F)(F)F)cc1: O=C(O)CN=C(O)Nc1ccc(C(F)(F)F)cc1, 0.616, 0.662
- O=C(O)CNC(=O)Nc1ccc(C(F)(F)F)cc1: OC(O)=CN=C(O)Nc1ccc(C(F)(F)F)cc1, 1.549, 1.554
- O=C(O)CNC(=O)Nc1ccco1: O=C(O)CN=C(O)Nc1ccco1, 0.640, 0.684
- O=C(O)CNC(=O)Nc1ccco1: OC(O)=CN=C(O)Nc1ccco1, 1.562, 1.561
- O=C(O)CNC(=O)Nc1ccco1: OC(O)=CN=C(O)N=C1CC=CO1, 1.698, 1.730
- O=C(O)CNC(=O)Nc1ccco1: O=C(O)CNC(O)=Nc1ccco1, 0.404, 0.444
- O=C(O)NC(=O)NCCO: O=C(N=C(O)O)NCCO, 0.474, 0.490
- O=C(O)NC(=O)NCCO: O=C(O)N=C(O)NCCO, 0.465, 0.486
- O=C(O)NC(=O)NCCO: O=C(O)NC(O)=NCCO, 0.665, 0.683
- O=CNC(=O)NC1CCC1: OC=NC(O)=NC1CCC1, 0.964, 0.974
- O=CNC(=O)NC1CCC1: O=C(N=CO)NC1CCC1, 0.322, 0.317
- O=CNC(=O)NC1CCC1: O=CN=C(O)NC1CCC1, 0.436, 0.437
- O=CNC(=O)NC1CCC1: O=CNC(O)=NC1CCC1, 0.669, 0.664
- C#CCNC(=S)NC: C#CCNC(S)=NC, 0.490, 0.515
- C#CCNC(=S)NC: C#CCN=C(S)NC, 0.437, 0.483
- C#CCNC(=S)NCF: C#CCNC(S)=NCF, 0.491, 0.495
- C#CCNC(=S)NCF: C#CCN=C(S)NCF, 0.462, 0.473
- C#CCNC(=S)NCl: C#CCN=C(S)NCl, 0.589, 0.588
- C#CCNC(=S)NCl: C#CCNC(S)=NCl, 0.241, 0.242